Computed positions (Å), relaxed positions (Å), forces (eV/Å, ±0.009) and work on the way back, half of force times distance (eV), distorted molecules. Atoms in the order of the SMILES, hydrogens last

C[S@](=O)/C=C\c1cccc(CN)c1:

Positions:
C1 -0.742 -3.852 1.020
S2 -0.603 -2.072 0.853
O3 -1.516 -1.412 1.840
C4 -1.269 -1.994 -0.760
C5 -1.051 -1.002 -1.648
C6 -0.221 0.120 -1.353
C7 0.602 0.686 -2.389
C8 1.444 1.752 -2.184
C9 1.391 2.349 -0.874
C10 0.592 1.919 0.128
C11 0.522 2.553 1.493
N12 0.777 1.692 2.586
C13 -0.286 0.822 -0.162
H14 -0.436 -4.059 2.017
H15 -0.212 -4.343 0.279
H16 -1.835 -4.077 0.999
H17 -1.947 -2.811 -1.066
H18 -1.470 -1.082 -2.627
H19 0.672 0.205 -3.338
H20 2.103 2.142 -2.882
H21 2.041 3.245 -0.709
H22 -0.490 3.009 1.609
H23 1.238 3.410 1.514
H24 1.672 1.205 2.450
H25 0.099 0.934 2.646
H26 -0.956 0.466 0.613

Relaxed positions:
C1 -0.786 -3.834 1.039
S2 -0.592 -2.062 0.847
O3 -1.527 -1.440 1.825
C4 -1.316 -1.991 -0.780
C5 -1.044 -1.003 -1.644
C6 -0.214 0.180 -1.384
C7 0.627 0.673 -2.389
C8 1.438 1.768 -2.138
C9 1.411 2.389 -0.890
C10 0.560 1.931 0.111
C11 0.511 2.580 1.476
N12 0.778 1.691 2.603
C13 -0.258 0.833 -0.153
H14 -0.414 -4.083 2.028
H15 -0.204 -4.345 0.274
H16 -1.844 -4.082 0.963
H17 -1.986 -2.798 -1.050
H18 -1.476 -1.078 -2.637
H19 0.653 0.185 -3.354
H20 2.095 2.141 -2.911
H21 2.050 3.241 -0.698
H22 -0.475 3.020 1.631
H23 1.229 3.400 1.506
H24 1.664 1.223 2.466
H25 0.075 0.962 2.652
H26 -0.955 0.497 0.604

Forces:
C1 -2.897 1.286 1.218
S2 0.871 0.569 0.430
O3 0.048 -0.566 -0.365
C4 -1.344 -0.553 -1.221
C5 0.098 -1.142 1.148
C6 1.005 2.628 -0.966
C7 0.293 -0.530 0.246
C8 -1.849 -0.279 3.387
C9 1.948 1.492 -1.640
C10 -1.681 -1.302 -0.074
C11 -0.374 1.806 -1.028
N12 0.722 -1.476 1.023
C13 0.779 0.010 0.731
H14 0.632 -0.339 0.674
H15 1.097 -0.922 -1.327
H16 0.746 -0.004 -0.260
H17 0.373 0.360 0.315
H18 -0.217 -0.105 -0.488
H19 -0.275 -0.456 -0.559
H20 0.922 0.478 -1.358
H21 -0.539 -0.870 -0.013
H22 0.645 -0.340 0.031
H23 -0.460 -0.604 0.035
H24 -0.428 0.419 0.114
H25 -0.043 0.281 -0.036
H26 -0.072 0.161 -0.015

Work:
C1 0.087
S2 0.006
O3 0.010
C4 0.043
C5 0.003
C6 0.097
C7 0.007
C8 0.081
C9 0.062
C10 0.020
C11 0.035
N12 0.010
C13 0.014
H14 0.015
H15 0.009
H16 0.001
H17 -0.002
H18 0.003
H19 0.012
H20 0.016
H21 -0.001
H22 0.003
H23 0.005
H24 0.006
H25 0.004
H26 0.003

Sum of the work: 0.550 eV. Energy above the relaxed shape: 0.547 eV

C=C(O)CC1CCC1:

Positions:
C1 2.372 -1.642 0.071
C2 1.406 -1.252 0.787
O3 1.584 -0.789 2.084
C4 0.000 -1.083 0.395
C5 -0.578 0.263 0.297
C6 -2.011 0.587 -0.235
C7 -1.671 1.704 -1.033
C8 -0.106 1.041 -0.817
H9 2.079 -2.046 -0.871
H10 3.378 -1.639 0.432
H11 2.500 -0.572 2.277
H12 -0.170 -1.651 -0.511
H13 -0.805 -1.531 1.148
H14 -0.507 0.842 1.117
H15 -2.292 -0.220 -0.859
H16 -2.923 0.766 0.550
H17 -1.928 1.969 -2.057
H18 -1.605 2.649 -0.399
H19 0.750 1.759 -0.729
H20 0.061 0.498 -1.824

Relaxed positions:
C1 2.332 -1.606 0.042
C2 1.357 -1.154 0.832
O3 1.572 -0.642 2.081
C4 -0.091 -1.104 0.470
C5 -0.587 0.322 0.307
C6 -2.021 0.550 -0.219
C7 -1.483 1.756 -1.019
C8 -0.069 1.147 -0.892
H9 2.098 -1.998 -0.935
H10 3.368 -1.596 0.355
H11 2.515 -0.662 2.263
H12 -0.240 -1.650 -0.462
H13 -0.667 -1.607 1.250
H14 -0.435 0.877 1.233
H15 -2.318 -0.262 -0.885
H16 -2.813 0.721 0.508
H17 -1.880 1.921 -2.018
H18 -1.568 2.678 -0.447
H19 0.771 1.818 -0.731
H20 0.156 0.492 -1.735

Forces:
C1 2.352 -1.519 -2.512
C2 -2.663 2.533 4.121
O3 -0.320 0.268 0.076
C4 -3.414 -2.766 1.801
C5 -1.276 0.063 -1.997
C6 -4.038 -3.295 3.732
C7 5.053 4.126 0.381
C8 0.716 3.318 -5.476
H9 0.526 -0.112 -0.715
H10 0.404 -0.208 -0.091
H11 -0.014 -0.253 -0.277
H12 -0.061 0.091 -0.406
H13 2.183 -0.055 -0.940
H14 0.759 1.474 3.230
H15 -0.648 -1.114 -0.600
H16 2.128 -0.697 -1.587
H17 -0.472 -0.569 0.291
H18 -0.420 -0.938 -0.960
H19 -0.687 -0.591 0.129
H20 -0.105 0.243 1.803

Work:
C1 -0.038
C2 0.282
O3 0.022
C4 0.252
C5 -0.002
C6 0.111
C7 0.585
C8 0.394
H9 0.025
H10 -0.003
H11 0.013
H12 -0.008
H13 0.105
H14 0.240
H15 0.040
H16 0.166
H17 0.008
H18 0.002
H19 -0.025
H20 0.075

Sum of the work: 2.244 eV. Energy above the relaxed shape: 2.257 eV